## Heats of reaction (calculated, isolated molecules, 298.15 K, ±0.4 to 1 kcal/mol)

reaction: reaction enthalpy (kcal/mol); Gibbs energy of reaction (kcal/mol)
- N#CCNC(=O)NCCl + O (water) → N#CCNC(=O)NCO + Cl (hydrogen chloride): 0.3; 0.9
- N#CCNC(=O)NCCl + O (water) → N#CCNC(=O)O + NCCl: 0.1; -1.6
- N#CCNC(=O)NCCl + O (water) → NC(=O)CNC(=O)NCCl: -23.1; -11.7
- N#CCNC(=O)NCCl + ClCl (chlorine) → N#CCNC(=O)NC(Cl)Cl + Cl (hydrogen chloride): -25.4; -25.1
- CS(=O)(=O)c1ccc(-c2ccccc2)cc1 + ClCl (chlorine) → CS(=O)(=O)c1ccc(-c2cccc(Cl)c2)cc1 + Cl (hydrogen chloride): -29.2; -28.5
- CS(=O)(=O)c1ccc(-c2ccccc2)cc1 + O[N+](=O)[O-] (nitric acid) → CS(=O)(=O)c1ccc(-c2cccc([N+](=O)[O-])c2)cc1 + O (water): -29.8; -28.2
- CS(=O)(=O)c1ccc(-c2ccccc2)cc1 + O[N+](=O)[O-] (nitric acid) → CS(=O)(=O)c1ccc(-c2ccc([N+](=O)[O-])cc2)cc1 + O (water): -29.8; -28.2
- CS(=O)(=O)c1ccc(-c2ccccc2)cc1 + ClCl (chlorine) → O=S(=O)(CCl)c1ccc(-c2ccccc2)cc1 + Cl (hydrogen chloride): -23.2; -22.4
- N#Cc1ccc(C2CC2)s1 + C (methane) → C#N (hydrogen cyanide) + Cc1ccc(C2CC2)s1: 8.1; 7.2
- N#Cc1ccc(C2CC2)s1 + ClCl (chlorine) → N#Cc1ccc(C2(Cl)CC2)s1 + Cl (hydrogen chloride): -27.4; -26.6
- N#Cc1ccc(C2CC2)s1 + [H][H] (hydrogen) → CC(C)c1ccc(C#N)s1: -37.7; -29.7
- N#Cc1ccc(C2CC2)s1 + ClCl (chlorine) → N#Cc1sc(C2CC2)cc1Cl + Cl (hydrogen chloride): -26.8; -26.3
- OC(CS)CBr + C (methane) → CBr (bromomethane) + CC(O)CS: 3.5; 1.9
- OC(CS)CBr + ClCl (chlorine) → OC(CBr)C(S)Cl + Cl (hydrogen chloride): -27.6; -27.0
- OC(CS)CBr + Cl (hydrogen chloride) → OC(CS)CCl + Br (hydrogen bromide): 2.3; 2.1
- OC(CS)CBr → SC=CCBr + O (water): 11.6; 0.0
- C1NCC2CCSC2N1 + OO (hydrogen peroxide) → O=S1CCC2CNCNC21 + O (water): -50.7; -49.6
- C1NCC2CCSC2N1 + ClCl (chlorine) → ClC1NCC2CCSC2N1 + Cl (hydrogen chloride): -38.9; -39.0
- C1NCC2CCSC2N1 + ClCl (chlorine) → ClC1CC2CNCNC2S1 + Cl (hydrogen chloride): -28.0; -27.5
- C=CC(C=O)C(=O)OC + O (water) → COC(=O)C(C=O)C(C)O: -15.4; -3.2
- C=CC(C=O)C(=O)OC + [H][H] (hydrogen) → CCC(C=O)C(=O)OC: -31.7; -22.7
- C=CC(C=O)C(=O)OC + C#N (hydrogen cyanide) → C=CC(C(=O)OC)C(O)C#N: -15.7; -3.5
- C=CC(C=O)C(=O)OC + O (water) → C=CC(C=O)C(=O)O + CO (methanol): 5.2; 4.0
- C#Cc1cc2ccc(C#N)cc2o1 + O[N+](=O)[O-] (nitric acid) → C#Cc1oc2cc(C#N)ccc2c1[N+](=O)[O-] + O (water): -23.8; -22.4
- C#Cc1cc2ccc(C#N)cc2o1 + C (methane) → C#C (acetylene) + Cc1cc2ccc(C#N)cc2o1: 3.4; 3.2
- C#Cc1cc2ccc(C#N)cc2o1 + C (methane) → C#Cc1cc2ccc(C)cc2o1 + C#N (hydrogen cyanide): 8.7; 7.6
- C#Cc1cc2ccc(C#N)cc2o1 + [H][H] (hydrogen) → C=Cc1cc2ccc(C#N)cc2o1: -45.5; -36.5
- NC1CC(C(=O)O)OC1=O + C (methane) → CC1CC(N)C(=O)O1 + O=CO (formic acid): 3.5; 1.6
- NC1CC(C(=O)O)OC1=O + CO (methanol) → COC(=O)C1CC(N)C(=O)O1 + O (water): -5.5; -4.3
- NC1CC(C(=O)O)OC1=O + CN (methylamine) → CNC(=O)C1CC(N)C(=O)O1 + O (water): -11.1; -10.5
- NC1CC(C(=O)O)OC1=O + ClCl (chlorine) → NC1(Cl)CC(C(=O)O)OC1=O + Cl (hydrogen chloride): -31.9; -30.8